# Calculated conformers (isolated molecules, atoms numbered as in the SMILES, hydrogens last, ±0.004 eV)

## CN(C)[C@H]1C=CC2=CC=C[C@@H]21

| conformer | shape | energy above the lowest (eV) |
| --- | --- | --- |
| 1 | C1-N2-C4-C5 173° | 0.000 |
| 2 | C1-N2-C4-C5 67° | 0.040 |
| 3 | C1-N2-C4-C5 78° | 0.070 |

## C=CCO/C=C/C(N)=O

| conformer | shape | energy above the lowest (eV) |
| --- | --- | --- |
| 1 | C1-C2-C3-O4 1°; C2-C3-O4-C5 180°; C3-O4-C5-C6 0°; C5-C6-C7-N8 -179°; C6-C7-N8-H17 -10° | 0.000 |
| 2 | C1-C2-C3-O4 -126°; C2-C3-O4-C5 -178°; C3-O4-C5-C6 -1°; C5-C6-C7-N8 -180°; C6-C7-N8-H17 -13° | 0.000 |
| 3 | C1-C2-C3-O4 -2°; C2-C3-O4-C5 -82°; C3-O4-C5-C6 5°; C5-C6-C7-N8 -179°; C6-C7-N8-H17 15° | 0.019 |
| 4 | C1-C2-C3-O4 -124°; C2-C3-O4-C5 -80°; C3-O4-C5-C6 0°; C5-C6-C7-N8 179°; C6-C7-N8-H17 6° | 0.044 |